## Calculated geometry (gas phase, Å, at the energy minimum)

35
C11H24
H 1.799 -0.837 -0.628
H -0.377 0.305 -1.040
H -1.252 3.944 -0.382
H 0.178 3.207 -1.108
H -0.246 -3.052 -2.808
H 1.468 1.467 0.172
C -0.841 -3.007 -0.119
C 0.889 -1.172 -0.120
H 1.193 -4.394 -1.297
H -0.991 -0.310 0.483
C 0.383 -2.435 -0.832
C 0.501 3.479 1.613
H -0.809 -1.444 -2.364
H -1.141 -3.951 -0.578
C -0.709 3.006 -0.505
C 1.503 -3.473 -0.800
C -1.581 2.124 1.660
H 1.409 3.731 1.063
H -0.074 4.396 1.756
H -2.234 1.430 1.131
H -2.149 3.037 1.846
C 0.031 -2.134 -2.287
C -0.320 2.435 0.858
H 0.858 0.849 1.694
H 2.394 -3.099 -1.306
H -1.328 1.682 2.626
H -1.350 2.321 -1.060
C -0.081 0.000 -0.035
H -1.692 -2.328 -0.172
H 0.882 -1.694 -2.810
H -0.624 -3.199 0.933
H 0.793 3.107 2.596
H 1.776 -3.719 0.228
C 0.549 1.180 0.696
H 1.191 -1.452 0.895

Structure: CC(C)(C)CCCC(C)(C)C